Computed forces (eV/Å, ±0.009) and positions (Å), distorted molecules. Atoms in the order of the SMILES, hydrogens last

CCNC(=S)NOC(F)(F)F

Energy above the relaxed shape: 1.72 eV

atom Fx Fy Fz x y z
C1 0.46 -1.00 -1.17 -1.81 -0.48 1.98
C2 0.01 0.08 -1.24 -1.01 0.75 1.63
N3 -3.44 1.26 -0.67 -0.16 0.50 0.45
C4 7.16 -2.22 2.31 -0.66 0.65 -0.83
S5 -3.95 1.15 -1.31 -2.07 0.98 -1.36
N6 -0.60 -0.08 -0.83 0.39 0.25 -1.77
O7 -0.37 1.63 1.14 1.78 0.36 -1.43
C8 -11.00 1.55 -2.13 2.52 -0.83 -1.58
F9 1.15 -1.56 -1.65 2.36 -1.13 -2.83
F10 -1.15 -2.71 0.93 1.95 -1.71 -0.82
F11 10.04 1.82 2.22 3.59 -0.64 -1.18
H12 0.61 -0.26 0.21 -1.16 -1.32 2.19
H13 -0.96 0.46 1.07 -2.41 -0.38 2.83
H14 0.00 0.58 0.20 -2.41 -0.85 1.14
H15 -0.59 0.21 -0.16 -0.32 1.05 2.43
H16 0.81 -0.25 0.71 -1.73 1.54 1.29
H17 1.68 -0.44 -0.02 0.76 0.22 0.57
H18 0.15 -0.21 0.37 0.25 0.75 -2.65

C=C[C@@H](Br)C[C@@H](O)C=C

Energy above the relaxed shape: 0.65 eV

atom Fx Fy Fz x y z
C1 -2.35 -1.89 -1.35 2.22 -1.23 1.51
C2 7.02 8.22 -0.11 1.32 -1.70 0.55
C3 -0.79 -1.33 0.77 1.31 -0.87 -0.76
Br4 0.02 0.01 -0.12 1.82 -2.12 -2.20
C5 0.03 0.08 -0.11 -0.08 -0.34 -1.07
C6 -0.01 -0.01 0.03 -0.50 0.74 -0.08
O7 0.00 0.00 0.00 0.48 1.77 -0.19
C8 -0.04 0.02 0.00 -1.87 1.26 -0.39
C9 0.03 0.00 -0.03 -2.88 1.23 0.47
H10 -0.21 -0.06 -0.29 2.89 -0.39 1.39
H11 0.17 0.08 0.16 2.25 -1.77 2.45
H12 -3.89 -4.97 0.75 0.73 -2.44 0.66
H13 0.04 -0.18 0.35 2.04 -0.08 -0.82
H14 -0.03 0.03 -0.03 -0.10 0.07 -2.07
H15 0.00 0.00 -0.02 -0.81 -1.16 -1.03
H16 0.00 0.01 -0.01 -0.49 0.32 0.93
H17 0.01 -0.01 0.00 0.19 2.50 0.37
H18 0.00 -0.01 0.01 -1.99 1.69 -1.38
H19 0.01 0.00 0.01 -3.86 1.62 0.21
H20 -0.01 0.00 0.00 -2.76 0.80 1.46

c1csc(-c2ccc(-c3ccncc3)[nH]2)c1

Energy above the relaxed shape: 1.11 eV

atom Fx Fy Fz x y z
C1 0.00 0.00 -0.01 -0.53 -0.91 -4.59
C2 0.01 -0.01 0.02 -1.87 -0.76 -4.76
S3 0.03 0.00 0.01 -2.63 -0.23 -3.32
C4 -0.03 0.01 -0.01 -1.13 -0.17 -2.47
C5 -0.07 0.01 -0.07 -1.08 0.25 -1.09
C6 0.09 -0.08 -0.13 -1.96 1.01 -0.34
C7 0.24 -0.01 0.48 -1.43 1.12 0.96
C8 1.96 -1.14 0.47 -0.23 0.43 0.99
C9 -11.65 8.88 1.18 0.85 0.12 2.06
C10 7.18 -5.81 -1.37 1.82 -0.63 1.96
C11 0.80 0.01 1.38 2.68 -0.78 3.04
N12 0.61 -0.78 -0.80 2.53 -0.17 4.21
C13 -1.07 0.72 -0.16 1.47 0.64 4.32
C14 1.97 -1.65 -0.55 0.55 0.87 3.30
N15 -0.25 0.13 -0.09 -0.04 -0.09 -0.27
C16 -0.01 0.00 -0.01 -0.10 -0.56 -3.28
H17 -0.01 0.01 0.00 0.14 -1.24 -5.38
H18 -0.01 0.00 -0.02 -2.46 -0.95 -5.64
H19 0.01 0.01 0.02 -2.88 1.44 -0.70
H20 -0.01 0.00 -0.02 -1.87 1.65 1.79
H21 0.15 -0.11 -0.01 2.02 -1.18 1.05
H22 0.00 0.01 0.04 3.54 -1.44 2.95
H23 0.04 -0.01 0.06 1.35 1.14 5.27
H24 -0.03 -0.15 -0.39 -0.27 1.55 3.46
H25 0.02 -0.02 0.00 0.73 -0.67 -0.55
H26 0.00 0.00 0.01 0.94 -0.58 -2.97